**Computed electron affinities of radicals (isolated molecules, 298.15 K, machine-learned potential, ±0.02 eV)**

radical: anion, electron affinity (eV)
COCc1cccc(C([NH])=O)c1: COCc1cccc(C([NH-])=O)c1, 3.127
FC(F)(F)c1ccc2c(c1)[N]C=C2S: FC(F)(F)c1ccc2c(S)c[n-]c2c1, 2.963
CCC1[CH]C(=O)N(c2ccccc2)CC1: CCC1[CH-]C(=O)N(c2ccccc2)CC1, 1.762
CCCC([NH])CCl: CCCC([NH-])CCl, 1.441
N[C](S)C(=O)OCC(F)(F)F: N[C-](S)C(=O)OCC(F)(F)F, 1.676
NC([S])C(=O)OCC(F)(F)F: NC([S-])C(=O)OCC(F)(F)F, 2.843